Computed reaction thermochemistry (gas phase, 298.15 K, ±3 kJ/mol):

reaction	type	reaction enthalpy (kJ/mol)
CON1CC1OC(C)=O + ClCl (chlorine) → CC(=O)OC1CN1OCCl + Cl (hydrogen chloride)	chlorination of a saturated carbon	-125
CON1CC1OC(C)=O + ClCl (chlorine) → CON1CC1(Cl)OC(C)=O + Cl (hydrogen chloride)	chlorination of a saturated carbon	-104
CON1CC1OC(C)=O + C (methane) → CC (ethane) + CON1CC1OC=O	exchange of groups with methane	44
CON1CC1OC(C)=O + O (water) → CC(=O)O (acetic acid) + CON1CC1O	hydrolysis of the C(=O)-O bond	12